Computed conformers (isolated molecules, atoms numbered as in the SMILES, hydrogens last, ±0.1 kcal/mol)

Cc1csc([Si@](C)(CN)C/C=N/O)n1

| conformer | shape | energy above the lowest (kcal/mol) |
| --- | --- | --- |
| 1 | S4-C5-Si6-C7 -28°; C5-Si6-C8-N9 -62°; Si6-C8-N9-H24 60°; C5-Si6-C10-C11 -52°; Si6-C10-C11-N12 -99° | 0.00 |
| 2 | S4-C5-Si6-C7 136°; C5-Si6-C8-N9 -165°; Si6-C8-N9-H24 -169°; C5-Si6-C10-C11 64°; Si6-C10-C11-N12 97° | 0.26 |
| 3 | S4-C5-Si6-C7 146°; C5-Si6-C8-N9 -53°; Si6-C8-N9-H24 -69°; C5-Si6-C10-C11 55°; Si6-C10-C11-N12 105° | 0.65 |
| 4 | S4-C5-Si6-C7 -60°; C5-Si6-C8-N9 -57°; Si6-C8-N9-H24 -173°; C5-Si6-C10-C11 -178°; Si6-C10-C11-N12 0° | 0.73 |
| 5 | S4-C5-Si6-C7 132°; C5-Si6-C8-N9 -154°; Si6-C8-N9-H24 -171°; C5-Si6-C10-C11 63°; Si6-C10-C11-N12 17° | 1.74 |

Cc1csc([Si@](C)(CN)C/C=N\O)n1

| conformer | shape | energy above the lowest (kcal/mol) |
| --- | --- | --- |
| 1 | S4-C5-Si6-C7 -29°; C5-Si6-C8-N9 -62°; Si6-C8-N9-H24 179°; C5-Si6-C10-C11 -57°; Si6-C10-C11-N12 -91° | 0.00 |
| 2 | S4-C5-Si6-C7 -21°; C5-Si6-C8-N9 -63°; Si6-C8-N9-H24 177°; C5-Si6-C10-C11 -56°; Si6-C10-C11-N12 -91° | 0.01 |
| 3 | S4-C5-Si6-C7 -17°; C5-Si6-C8-N9 -59°; Si6-C8-N9-H24 -67°; C5-Si6-C10-C11 -174°; Si6-C10-C11-N12 -90° | 0.84 |
| 4 | S4-C5-Si6-C7 111°; C5-Si6-C8-N9 179°; Si6-C8-N9-H24 -174°; C5-Si6-C10-C11 -162°; Si6-C10-C11-N12 -97°; hydrogen bond N9-H···O13 2.21 Å | 1.50 |

Cc1cscc1Cc1ncc(N)n1/C=N\[C@]12CCNCC[C@H]1C2

| conformer | shape | energy above the lowest (kcal/mol) |
| --- | --- | --- |
| 1 | C5-C6-C7-C8 -116°; C6-C7-C8-N9 -113°; C10-C11-N12-H32 -127°; C11-N13-C14-N15 59°; C14-N15-C16-C17 -125° | 0.00 |
| 2 | C5-C6-C7-C8 -122°; C6-C7-C8-N9 -120°; C10-C11-N12-H32 -117°; C11-N13-C14-N15 -108°; C14-N15-C16-C17 29° | 0.58 |
| 3 | C5-C6-C7-C8 -102°; C6-C7-C8-N9 -111°; C10-C11-N12-H32 -14°; C11-N13-C14-N15 -114°; C14-N15-C16-C17 -130° | 1.19 |
| 4 | C5-C6-C7-C8 119°; C6-C7-C8-N9 119°; C10-C11-N12-H32 -116°; C11-N13-C14-N15 61°; C14-N15-C16-C17 -119° | 1.84 |
| 5 | C5-C6-C7-C8 -128°; C6-C7-C8-N9 -122°; C10-C11-N12-H32 10°; C11-N13-C14-N15 -109°; C14-N15-C16-C17 -126° | 1.97 |